Enthalpies of isomers of C7H8F2O3 (calculated, isolated molecules, 298.15 K, ±0.01 eV):

isomer,enthalpy above the lowest of these (eV)
O=C(/C=C/[C@H](O)C(F)F)[C@@H]1CO1,0.002
O=C(/C=C\[C@H](O)C(F)F)[C@H]1CO1,0.030
O=C(/C=C/[C@H](O)C(F)F)[C@H]1CO1,0.000
O=C(/C=C\[C@H](O)C(F)F)[C@@H]1CO1,0.021